# Conformers (calculated, isolated molecules, atoms numbered as in the SMILES, hydrogens last, ±0.4 kJ/mol)

## c1cc(CCC[C@@H]2CC[C@@H]2CNc2cncc3c2NCC3)c[nH]1

conformer: shape | relative energy (kJ/mol)
- 1: C2-C3-C4-C5 108°; C3-C4-C5-C6 75°; C4-C5-C6-C7 -178°; C5-C6-C7-C8 -169°; C9-C10-C11-N12 179° | 0.0
- 2: C2-C3-C4-C5 -62°; C3-C4-C5-C6 -63°; C4-C5-C6-C7 -179°; C5-C6-C7-C8 178°; C9-C10-C11-N12 74° | 17.4
- 3: C2-C3-C4-C5 66°; C3-C4-C5-C6 57°; C4-C5-C6-C7 62°; C5-C6-C7-C8 177°; C9-C10-C11-N12 76° | 18.7
- 4: C2-C3-C4-C5 94°; C3-C4-C5-C6 -59°; C4-C5-C6-C7 -64°; C5-C6-C7-C8 -64°; C9-C10-C11-N12 75° | 20.1
- 5: C2-C3-C4-C5 -73°; C3-C4-C5-C6 179°; C4-C5-C6-C7 -67°; C5-C6-C7-C8 -63°; C9-C10-C11-N12 75° | 21.2

## c1cc(CCCC2CCCCC2)nnn1

- 1: C2-C3-C4-C5 112°; C3-C4-C5-C6 -61°; C4-C5-C6-C7 -58°; C5-C6-C7-C8 179°; C6 on C7 equatorial | 0.0
- 2: C2-C3-C4-C5 92°; C3-C4-C5-C6 178°; C4-C5-C6-C7 174°; C5-C6-C7-C8 64°; C6 on C7 equatorial | 0.4
- 3: C2-C3-C4-C5 94°; C3-C4-C5-C6 -179°; C4-C5-C6-C7 -58°; C5-C6-C7-C8 180°; C6 on C7 equatorial | 0.6
- 4: C2-C3-C4-C5 75°; C3-C4-C5-C6 65°; C4-C5-C6-C7 -177°; C5-C6-C7-C8 174°; C6 on C7 equatorial | 1.6
- 5: C2-C3-C4-C5 61°; C3-C4-C5-C6 74°; C4-C5-C6-C7 -68°; C5-C6-C7-C8 176°; C6 on C7 equatorial | 2.6

## c1cc(CCCC2CCCCCC2)[nH]n1

- 1: C2-C3-C4-C5 76°; C3-C4-C5-C6 63°; C4-C5-C6-C7 177°; C5-C6-C7-C8 -176° | 0.0
- 2: C2-C3-C4-C5 75°; C3-C4-C5-C6 61°; C4-C5-C6-C7 179°; C5-C6-C7-C8 70° | 0.3
- 3: C2-C3-C4-C5 75°; C3-C4-C5-C6 59°; C4-C5-C6-C7 59°; C5-C6-C7-C8 -178° | 1.0
- 4: C2-C3-C4-C5 110°; C3-C4-C5-C6 -56°; C4-C5-C6-C7 -56°; C5-C6-C7-C8 -62° | 1.2
- 5: C2-C3-C4-C5 92°; C3-C4-C5-C6 -180°; C4-C5-C6-C7 175°; C5-C6-C7-C8 -176° | 1.9

## c1cc(CCC[C@@H]2CCCCS2)ccn1

- 1: C2-C3-C4-C5 66°; C3-C4-C5-C6 62°; C4-C5-C6-C7 -172°; C5-C6-C7-C8 -172°; C6 on C7 axial | 0.0
- 2: C2-C3-C4-C5 58°; C3-C4-C5-C6 74°; C4-C5-C6-C7 -69°; C5-C6-C7-C8 -64°; C6 on C7 equatorial | 1.6
- 3: C2-C3-C4-C5 91°; C3-C4-C5-C6 -175°; C4-C5-C6-C7 -59°; C5-C6-C7-C8 -60°; C6 on C7 equatorial | 1.9
- 4: C2-C3-C4-C5 171°; C3-C4-C5-C6 -177°; C4-C5-C6-C7 176°; C5-C6-C7-C8 -174°; C6 on C7 equatorial | 2.2
- 5: C2-C3-C4-C5 64°; C3-C4-C5-C6 57°; C4-C5-C6-C7 58°; C5-C6-C7-C8 -178°; C6 on C7 axial | 2.6

## c1cc(CCCC2CCNCC2)c[nH]1

- 1: C2-C3-C4-C5 -64°; C3-C4-C5-C6 -57°; C4-C5-C6-C7 -58°; C5-C6-C7-C8 -60°; C6 on C7 equatorial | 0.0
- 2: C2-C3-C4-C5 66°; C3-C4-C5-C6 63°; C4-C5-C6-C7 178°; C5-C6-C7-C8 64°; C6 on C7 equatorial | 0.7
- 3: C2-C3-C4-C5 -67°; C3-C4-C5-C6 -180°; C4-C5-C6-C7 -174°; C5-C6-C7-C8 -61°; C6 on C7 equatorial | 1.7
- 4: C2-C3-C4-C5 63°; C3-C4-C5-C6 64°; C4-C5-C6-C7 -178°; C5-C6-C7-C8 -63°; C6 on C7 equatorial | 4.5
- 5: C2-C3-C4-C5 117°; C3-C4-C5-C6 177°; C4-C5-C6-C7 59°; C5-C6-C7-C8 57°; C6 on C7 equatorial | 5.6

## c1cc(CCC[C@@H]2CCSC2)ncn1

- 1: C2-C3-C4-C5 -126°; C3-C4-C5-C6 63°; C4-C5-C6-C7 179°; C5-C6-C7-C8 -180° | 0.0
- 2: C2-C3-C4-C5 -116°; C3-C4-C5-C6 60°; C4-C5-C6-C7 59°; C5-C6-C7-C8 177° | 0.2
- 3: C2-C3-C4-C5 -118°; C3-C4-C5-C6 65°; C4-C5-C6-C7 -178°; C5-C6-C7-C8 -65° | 0.8
- 4: C2-C3-C4-C5 106°; C3-C4-C5-C6 176°; C4-C5-C6-C7 176°; C5-C6-C7-C8 180° | 0.9
- 5: C2-C3-C4-C5 128°; C3-C4-C5-C6 -63°; C4-C5-C6-C7 -178°; C5-C6-C7-C8 -168° | 1.6